Deprotonation enthalpies (calculated, isolated molecules, 298.15 K, ±0.5 kcal/mol)

**CN(C)COC(=O)Cc1ccncc1**

ion formed	atom	deprotonation enthalpy (kcal/mol)
CN(C)COC(=O)[CH-]c1ccncc1	C	344.7

**N#Cn1c(F)nnc1S(=O)(=O)NCCC1CCSO1**

ion formed	atom	deprotonation enthalpy (kcal/mol)
N#Cn1c(F)nnc1S(=O)(=O)[N-]CCC1CCSO1	N	321.4

**N#CCNC(=O)NCN**

ion formed	atom	deprotonation enthalpy (kcal/mol)
N#CC[N-]C(=O)NCN	N	342.7
N#CCNC(=O)[N-]CN	N	346.8
N#C[CH-]NC(=O)NCN	C	356.7

**CC(=O)CN(C)C(=O)CCc1ccccc1**

ion formed	atom	deprotonation enthalpy (kcal/mol)
CC(=O)[CH-]N(C)C(=O)CCc1ccccc1	C	350.8
[CH2-]C(=O)CN(C)C(=O)CCc1ccccc1	C	353.0
CC(=O)CN(C)C(=O)[CH-]Cc1ccccc1	C	361.1

**CC(=O)c1c[nH]c(C(C)=O)n1**

ion formed	atom	deprotonation enthalpy (kcal/mol)
CC(=O)c1c[n-]c(C(C)=O)n1	N	332.0
[CH2-]C(=O)c1nc(C(C)=O)c[nH]1	C	351.0
[CH2-]C(=O)c1c[nH]c(C(C)=O)n1	C	362.1

**OCC1(C=NO)CCSCN1**

ion formed	atom	deprotonation enthalpy (kcal/mol)
[O-]N=CC1(CO)CCSCN1	O	344.6
[O-]CC1(C=NO)CCSCN1	O	358.9
OCC1(C=NO)CCSC[N-]1	N	361.3

**CCCC=CC(N)=O**

ion formed	atom	deprotonation enthalpy (kcal/mol)
CCCC=CC([NH-])=O	N	359.0